Enthalpies of isomers (calculated, isolated molecules, 298.15 K)

C12H15F3N6OS (±1.4 kJ/mol)

isomer: relative enthalpy (kJ/mol)
N#C[C@@H]1N[C@@H]2NCC[C@H](COc3nnsn3)C[C@@H]2[C@H]1C(F)(F)F: 0
N#C[C@@H]1N[C@@H]2NCC[C@H](COc3nnsn3)C[C@H]2[C@@H]1C(F)(F)F: 6
N#C[C@@H]1N[C@@H]2NCC[C@@H](COc3nnsn3)C[C@@H]2[C@@H]1C(F)(F)F: 19
N#C[C@@H]1N[C@@H]2NCC[C@@H](COc3nnsn3)C[C@H]2[C@@H]1C(F)(F)F: 20

C11H17N7 (±3 kJ/mol)

CC(C)(NCN)c1ccn(/C=N/c2nc[nH]n2)c1: 0
C/C(=C/CNCCCc1nnc[nH]1)c1nnc[nH]1: 26

C9H20F3N3OSi (±1.1 kJ/mol)

CN[C@@H]1CCN[C@H]([Si](C)(C)COC(F)(F)F)N1: 0
CN[C@@H]1CCN[C@@H]([Si](C)(C)COC(F)(F)F)N1: 1

C6H11NO3 (±0.8 kJ/mol)

CC(=O)O[N@@]1C[C@@H]1CCO: 0
CC(=O)O[N@@]1C[C@H]1CCO: 16

C9H18F3N3S (±3 kJ/mol)

CN(C)CN[C@@H]1NC[C@@H](S)C[C@H]1C(F)(F)F: 0
CN(C)[C@@]1(C(F)(F)F)C[C@@H](S)CC[C@H]1NN: 91

C3H3ClO2 (±1.2 kJ/mol)

O=C1OC[C@@H]1Cl: 0
O=CC(=O)CCl: 16
O=C(Cl)[C@@H]1CO1: 64

C10H19NOS (±2 kJ/mol)

C=C[C@@H](N/C=C\[S@](C)=O)C(C)(C)C: 0
C=C[C@@H](N/C=C/C(C)(C)C)[S@](C)=O: 15

C9H11N7O3S (±1.3 kJ/mol)

N[C@@H](c1ncncc1O)c1ncnn1/C=C/S(N)(=O)=O: 0
N[C@@H](c1ncncc1O)c1ncnn1/C=C\S(N)(=O)=O: 11